# Conformers of C[Si](C)(C)[C@H]1CC[C@@H]1[N+](=O)[O-], calculated (isolated molecules, atoms numbered as in the SMILES, hydrogens last, ±0.004 eV)

conformer	shape	relative energy (eV)
1	C1-Si2-C5-C6 -173°; C7-C8-N9-O10 -40°	0.000
2	C1-Si2-C5-C6 -176°; C7-C8-N9-O10 -132°	0.024